Reaction enthalpies from bond strengths, calculated (isolated molecules, 298.15 K, bond dissociation enthalpies in kcal/mol, ±0.6 kcal/mol):

Cn1ccc(OC(F)(F)F)c1S(C)(=O)=O + chlorine (ClCl) → hydrogen chloride (Cl) + CS(=O)(=O)c1c(OC(F)(F)F)ccn1CCl: ΔH -27.4 kcal/mol
  broken: H-C in Cn1ccc(OC(F)(F)F)c1S(C)(=O)=O 95.5, Cl-Cl in chlorine (ClCl) 57.8
  formed: H-Cl in hydrogen chloride (Cl) 103.0, C-Cl in CS(=O)(=O)c1c(OC(F)(F)F)ccn1CCl 77.7